## Dissociation curves, calculated (isolated molecules, molecules kept rigid in the shapes that they have in contact, zero with the same shapes far apart, from a machine-learned potential, ±0.1 kcal/mol)

### COC1CCC1 and CC(C)=O (acetone), O···C

{"distance_angstrom": 2.56, "energy_kcal_per_mol": -2.3}
{"distance_angstrom": 2.76, "energy_kcal_per_mol": -4.4}
{"distance_angstrom": 2.96, "energy_kcal_per_mol": -4.9}
{"distance_angstrom": 3.16, "energy_kcal_per_mol": -4.6}
{"distance_angstrom": 3.36, "energy_kcal_per_mol": -4.1}
{"distance_angstrom": 3.66, "energy_kcal_per_mol": -3.2}
{"distance_angstrom": 3.96, "energy_kcal_per_mol": -2.4}
{"distance_angstrom": 4.46, "energy_kcal_per_mol": -1.5}
{"distance_angstrom": 4.96, "energy_kcal_per_mol": -1.0}
{"distance_angstrom": 5.96, "energy_kcal_per_mol": -0.4}
{"distance_angstrom": 6.96, "energy_kcal_per_mol": -0.2}
{"distance_angstrom": 8.96, "energy_kcal_per_mol": -0.1}

### [OH-] (hydroxide) and CC(C)(C)C (neopentane), O···C

{"distance_angstrom": 2.73, "energy_kcal_per_mol": -11.1}
{"distance_angstrom": 2.93, "energy_kcal_per_mol": -14.3}
{"distance_angstrom": 3.13, "energy_kcal_per_mol": -15.2}
{"distance_angstrom": 3.33, "energy_kcal_per_mol": -14.7}
{"distance_angstrom": 3.53, "energy_kcal_per_mol": -13.5}
{"distance_angstrom": 3.83, "energy_kcal_per_mol": -11.2}
{"distance_angstrom": 4.13, "energy_kcal_per_mol": -9.0}
{"distance_angstrom": 4.63, "energy_kcal_per_mol": -6.1}
{"distance_angstrom": 5.13, "energy_kcal_per_mol": -4.1}
{"distance_angstrom": 6.13, "energy_kcal_per_mol": -2.0}
{"distance_angstrom": 7.13, "energy_kcal_per_mol": -1.0}
{"distance_angstrom": 9.13, "energy_kcal_per_mol": -0.3}

### NC/C=C/C[SiH3] and CS (methanethiol), N···S

{"distance_angstrom": 3.18, "energy_kcal_per_mol": -2.9}
{"distance_angstrom": 3.38, "energy_kcal_per_mol": -4.6}
{"distance_angstrom": 3.58, "energy_kcal_per_mol": -5.0}
{"distance_angstrom": 3.78, "energy_kcal_per_mol": -4.7}
{"distance_angstrom": 3.98, "energy_kcal_per_mol": -4.2}
{"distance_angstrom": 4.28, "energy_kcal_per_mol": -3.3}
{"distance_angstrom": 4.58, "energy_kcal_per_mol": -2.5}
{"distance_angstrom": 5.08, "energy_kcal_per_mol": -1.6}
{"distance_angstrom": 5.58, "energy_kcal_per_mol": -1.0}
{"distance_angstrom": 6.58, "energy_kcal_per_mol": -0.4}
{"distance_angstrom": 7.58, "energy_kcal_per_mol": -0.2}
{"distance_angstrom": 9.58, "energy_kcal_per_mol": -0.1}

### C1CCCC1 (cyclopentane) and C=CC=O (acrolein), C···C

{"distance_angstrom": 3.24, "energy_kcal_per_mol": -1.1}
{"distance_angstrom": 3.44, "energy_kcal_per_mol": -2.3}
{"distance_angstrom": 3.64, "energy_kcal_per_mol": -2.6}
{"distance_angstrom": 3.84, "energy_kcal_per_mol": -2.4}
{"distance_angstrom": 4.04, "energy_kcal_per_mol": -2.1}
{"distance_angstrom": 4.34, "energy_kcal_per_mol": -1.6}
{"distance_angstrom": 4.64, "energy_kcal_per_mol": -1.2}
{"distance_angstrom": 5.14, "energy_kcal_per_mol": -0.7}
{"distance_angstrom": 5.64, "energy_kcal_per_mol": -0.4}
{"distance_angstrom": 6.64, "energy_kcal_per_mol": -0.2}
{"distance_angstrom": 7.64, "energy_kcal_per_mol": -0.1}
{"distance_angstrom": 9.64, "energy_kcal_per_mol": 0.0}

### N[C@@H]1N[C@@H]1S and c1ccsc1 (thiophene), S···C

{"distance_angstrom": 3.39, "energy_kcal_per_mol": -3.2}
{"distance_angstrom": 3.59, "energy_kcal_per_mol": -4.8}
{"distance_angstrom": 3.79, "energy_kcal_per_mol": -5.2}
{"distance_angstrom": 3.99, "energy_kcal_per_mol": -5.0}
{"distance_angstrom": 4.19, "energy_kcal_per_mol": -4.5}
{"distance_angstrom": 4.49, "energy_kcal_per_mol": -3.6}
{"distance_angstrom": 4.79, "energy_kcal_per_mol": -2.8}
{"distance_angstrom": 5.29, "energy_kcal_per_mol": -1.8}
{"distance_angstrom": 5.79, "energy_kcal_per_mol": -1.2}
{"distance_angstrom": 6.79, "energy_kcal_per_mol": -0.5}
{"distance_angstrom": 7.79, "energy_kcal_per_mol": -0.2}
{"distance_angstrom": 9.79, "energy_kcal_per_mol": -0.1}

### CC#N (acetonitrile) and [H][H] (hydrogen), C···H

{"distance_angstrom": 2.54, "energy_kcal_per_mol": -0.3}
{"distance_angstrom": 2.74, "energy_kcal_per_mol": -0.7}
{"distance_angstrom": 2.94, "energy_kcal_per_mol": -0.7}
{"distance_angstrom": 3.14, "energy_kcal_per_mol": -0.7}
{"distance_angstrom": 3.34, "energy_kcal_per_mol": -0.6}
{"distance_angstrom": 3.64, "energy_kcal_per_mol": -0.5}
{"distance_angstrom": 3.94, "energy_kcal_per_mol": -0.3}
{"distance_angstrom": 4.44, "energy_kcal_per_mol": -0.2}
{"distance_angstrom": 4.94, "energy_kcal_per_mol": -0.1}
{"distance_angstrom": 5.94, "energy_kcal_per_mol": 0.0}
{"distance_angstrom": 6.94, "energy_kcal_per_mol": 0.0}
{"distance_angstrom": 8.94, "energy_kcal_per_mol": 0.0}